# Calculated effects of one substituent (isolated molecules, 298.15 K, ±0.5 kcal/mol)

## Bond dissociation enthalpy

substituent: molecule; product; bond dissociation enthalpy (kcal/mol)
- acetoxy: CC(=O)Oc1ccc2c(C(=O)O)c[nH]c2c1; CC(=O)Oc1ccc2c(c1)[N]C=C2C(=O)O + [H]; 94.3
- phenyl: O=C(O)c1c[nH]c2cc(-c3ccccc3)ccc12; O=C(O)C1=C[N]c2cc(-c3ccccc3)ccc21 + [H]; 93.7
- tert-butyl: CC(C)(C)c1ccc2c(C(=O)O)c[nH]c2c1; CC(C)(C)c1ccc2c(c1)[N]C=C2C(=O)O + [H]; 94.0
- acetamido: CC(=O)Nc1ccc2c(C(=O)O)c[nH]c2c1; CC(=O)Nc1ccc2c(c1)[N]C=C2C(=O)O + [H]; 93.5
- acetyl: CC(=O)c1ccc2c(C(=O)O)c[nH]c2c1; CC(=O)c1ccc2c(c1)[N]C=C2C(=O)O + [H]; 96.3
- methylsulfonyl: CS(=O)(=O)c1ccc2c(C(=O)O)c[nH]c2c1; CS(=O)(=O)c1ccc2c(c1)[N]C=C2C(=O)O + [H]; 97.5
- carboxy: O=C(O)c1ccc2c(C(=O)O)c[nH]c2c1; O=C(O)C1=C[N]c2cc(C(=O)O)ccc21 + [H]; 96.6
- aminomethyl: NCc1ccc2c(C(=O)O)c[nH]c2c1; NCc1ccc2c(c1)[N]C=C2C(=O)O + [H]; 94.3
- isopropyl: CC(C)c1ccc2c(C(=O)O)c[nH]c2c1; CC(C)c1ccc2c(c1)[N]C=C2C(=O)O + [H]; 93.7
- carbamoyl: NC(=O)c1ccc2c(C(=O)O)c[nH]c2c1; NC(=O)c1ccc2c(c1)[N]C=C2C(=O)O + [H]; 96.5
- methoxycarbonyl: COC(=O)c1ccc2c(C(=O)O)c[nH]c2c1; COC(=O)c1ccc2c(c1)[N]C=C2C(=O)O + [H]; 96.3
- mercapto: O=C(O)c1c[nH]c2cc(S)ccc12; O=C(O)C1=C[N]c2cc(S)ccc21 + [H]; 92.6
- cyano: N#Cc1ccc2c(C(=O)O)c[nH]c2c1; N#Cc1ccc2c(c1)[N]C=C2C(=O)O + [H]; 96.7
- methoxy: COc1ccc2c(C(=O)O)c[nH]c2c1; COc1ccc2c(c1)[N]C=C2C(=O)O + [H]; 91.5
- methylthio: CSc1ccc2c(C(=O)O)c[nH]c2c1; CSc1ccc2c(c1)[N]C=C2C(=O)O + [H]; 91.2
- H: O=C(O)c1c[nH]c2ccccc12; O=C(O)C1=C[N]c2ccccc21 + [H]; 94.9
- fluoro: O=C(O)c1c[nH]c2cc(F)ccc12; O=C(O)C1=C[N]c2cc(F)ccc21 + [H]; 94.2
- nitro: O=C(O)c1c[nH]c2cc([N+](=O)[O-])ccc12; O=C(O)C1=C[N]c2cc([N+](=O)[O-])ccc21 + [H]; 97.5
- chloro: O=C(O)c1c[nH]c2cc(Cl)ccc12; O=C(O)C1=C[N]c2cc(Cl)ccc21 + [H]; 94.6
- methyl: Cc1ccc2c(C(=O)O)c[nH]c2c1; Cc1ccc2c(c1)[N]C=C2C(=O)O + [H]; 93.9
- ethynyl: C#Cc1ccc2c(C(=O)O)c[nH]c2c1; C#Cc1ccc2c(c1)[N]C=C2C(=O)O + [H]; 94.4
- ethyl: CCc1ccc2c(C(=O)O)c[nH]c2c1; CCc1ccc2c(c1)[N]C=C2C(=O)O + [H]; 93.8
- bromo: O=C(O)c1c[nH]c2cc(Br)ccc12; O=C(O)C1=C[N]c2cc(Br)ccc21 + [H]; 94.8
- dimethylamino: CN(C)c1ccc2c(C(=O)O)c[nH]c2c1; CN(C)c1ccc2c(c1)[N]C=C2C(=O)O + [H]; 87.2
- vinyl: C=Cc1ccc2c(C(=O)O)c[nH]c2c1; C=Cc1ccc2c(c1)[N]C=C2C(=O)O + [H]; 93.0
- amino: Nc1ccc2c(C(=O)O)c[nH]c2c1; Nc1ccc2c(c1)[N]C=C2C(=O)O + [H]; 88.8
- hydroxy: O=C(O)c1c[nH]c2cc(O)ccc12; O=C(O)C1=C[N]c2cc(O)ccc21 + [H]; 92.0
- cyclopropyl: O=C(O)c1c[nH]c2cc(C3CC3)ccc12; O=C(O)C1=C[N]c2cc(C3CC3)ccc21 + [H]; 93.0
- formyl: O=Cc1ccc2c(C(=O)O)c[nH]c2c1; O=Cc1ccc2c(c1)[N]C=C2C(=O)O + [H]; 96.5
- hydroxymethyl: O=C(O)c1c[nH]c2cc(CO)ccc12; O=C(O)C1=C[N]c2cc(CO)ccc21 + [H]; 94.4
- trifluoromethyl: O=C(O)c1c[nH]c2cc(C(F)(F)F)ccc12; O=C(O)C1=C[N]c2cc(C(F)(F)F)ccc21 + [H]; 96.9

- hydroxy: O=C(O)C(CO)c1ccco1; [O]C(=O)C(CO)c1ccco1 + [H]; 109.6
- bromo: O=C(O)C(CBr)c1ccco1; [O]C(=O)C(CBr)c1ccco1 + [H]; 110.3
- methyl: CCC(C(=O)O)c1ccco1; CCC(C([O])=O)c1ccco1 + [H]; 108.8
- H: CC(C(=O)O)c1ccco1; CC(C([O])=O)c1ccco1 + [H]; 109.0
- nitro: O=C(O)C(C[N+](=O)[O-])c1ccco1; [O]C(=O)C(C[N+](=O)[O-])c1ccco1 + [H]; 111.1
- carboxymethyl: O=C(O)CCC(C(=O)O)c1ccco1; [O]C(=O)C(CCC(=O)O)c1ccco1 + [H]; 110.1
- 4-pyridyl: O=C(O)C(Cc1ccncc1)c1ccco1; [O]C(=O)C(Cc1ccncc1)c1ccco1 + [H]; 109.5

## Deprotonation enthalpy

substituent: molecule; product; deprotonation enthalpy (kcal/mol)
- 2-oxopropyl: CC(=O)CC1CCOC1=O; CC(=O)C[C-]1CCOC1=O; 359.2
- ethyl: CCC1CCOC1=O; CC[C-]1CCOC1=O; 368.5
- H: O=C1CCCO1; O=C1[CH-]CCO1; 369.9
- 4-nitrophenyl: O=C1OCCC1c1ccc([N+](=O)[O-])cc1; O=C1OCC[C-]1c1ccc([N+](=O)[O-])cc1; 330.8
- propynyl: CC#CC1CCOC1=O; CC#C[C-]1CCOC1=O; 354.0
- amino: NC1CCOC1=O; N[C-]1CCOC1=O; 369.1
- hydroxymethyl: O=C1OCCC1CO; O=C1OCC[C-]1CO; 362.5
- methoxymethyl: COCC1CCOC1=O; COC[C-]1CCOC1=O; 361.2
- allyl: C=CCC1CCOC1=O; C=CC[C-]1CCOC1=O; 365.5
- acetyl: CC(=O)C1CCOC1=O; CC(=O)[C-]1CCOC1=O; 339.6
- 4-fluorophenyl: O=C1OCCC1c1ccc(F)cc1; O=C1OCC[C-]1c1ccc(F)cc1; 346.8
- isopropyl: CC(C)C1CCOC1=O; CC(C)[C-]1CCOC1=O; 368.1
- bromo: O=C1OCCC1Br; O=C1OCC[C-]1Br; 358.8
- tert-butyl: CC(C)(C)C1CCOC1=O; CC(C)(C)[C-]1CCOC1=O; 366.9
- difluoromethyl: O=C1OCCC1C(F)F; O=C1OCC[C-]1C(F)F; 351.1
- chloro: O=C1OCCC1Cl; O=C1OCC[C-]1Cl; 359.5
- trifluoromethyl: O=C1OCCC1C(F)(F)F; O=C1OCC[C-]1C(F)(F)F; 349.1
- hydroxy: O=C1OCCC1O; O=C1OCC[C-]1O; 369.8
- methyl: CC1CCOC1=O; C[C-]1CCOC1=O; 369.7
- benzyl: O=C1OCCC1Cc1ccccc1; O=C1OCC[C-]1Cc1ccccc1; 363.6
- dihydroxyboryl: O=C1OCCC1B(O)O; O=C1OCC[C-]1B(O)O; 347.6
- isopropenyl: C=C(C)C1CCOC1=O; C=C(C)[C-]1CCOC1=O; 352.1
- methylthio: CSC1CCOC1=O; CS[C-]1CCOC1=O; 357.7
- vinyl: C=CC1CCOC1=O; C=C[C-]1CCOC1=O; 351.1
- 4-aminophenyl: Nc1ccc(C2CCOC2=O)cc1; Nc1ccc([C-]2CCOC2=O)cc1; 352.9
- formyl: O=CC1CCOC1=O; O=C[C-]1CCOC1=O; 335.6
- methylsulfonyl: CS(=O)(=O)C1CCOC1=O; CS(=O)(=O)[C-]1CCOC1=O; 341.7
- phenoxy: O=C1OCCC1Oc1ccccc1; O=C1OCC[C-]1Oc1ccccc1; 360.9
- 2-thienyl: O=C1OCCC1c1cccs1; O=C1OCC[C-]1c1cccs1; 347.3
- methoxy: COC1CCOC1=O; CO[C-]1CCOC1=O; 370.1
- nitro: O=C1OCCC1[N+](=O)[O-]; O=C1OCC[C-]1[N+](=O)[O-]; 333.4
- fluoromethyl: O=C1OCCC1CF; O=C1OCC[C-]1CF; 357.3
- 4-chlorophenyl: O=C1OCCC1c1ccc(Cl)cc1; O=C1OCC[C-]1c1ccc(Cl)cc1; 343.8
- propargyl: C#CCC1CCOC1=O; C#CC[C-]1CCOC1=O; 364.2
- 4-(trifluoromethyl)phenyl: O=C1OCCC1c1ccc(C(F)(F)F)cc1; O=C1OCC[C-]1c1ccc(C(F)(F)F)cc1; 338.8
- trifluoromethoxy: O=C1OCCC1OC(F)(F)F; O=C1OCC[C-]1OC(F)(F)F; 355.2
- 4-pyridyl: O=C1OCCC1c1ccncc1; O=C1OCC[C-]1c1ccncc1; 339.9
- 4-methylphenyl: Cc1ccc(C2CCOC2=O)cc1; Cc1ccc([C-]2CCOC2=O)cc1; 350.0
- dimethylamino: CN(C)C1CCOC1=O; CN(C)[C-]1CCOC1=O; 366.9
- carboxymethyl: O=C(O)CC1CCOC1=O; O=C(O)C[C-]1CCOC1=O; 349.1